## Computed enthalpies of homolysis (isolated molecules, 298.15 K, ±0.02 eV)

### CS(=O)(=O)c1cc(O)ccn1

bond: radicals formed | enthalpy of homolysis (eV)
C-H: CS(=O)(=O)c1[c]c(O)ccn1 + [H] | 5.050
C-H: CS(=O)(=O)c1cc(O)[c]cn1 + [H] | 4.999
C-O: CS(=O)(=O)c1c[c]ccn1 + [OH] | 4.923
C-H: CS(=O)(=O)c1cc(O)c[c]n1 + [H] | 4.729
C-H: [CH2]S(=O)(=O)c1cc(O)ccn1 + [H] | 4.545
O-H: CS(=O)(=O)c1cc([O])ccn1 + [H] | 4.202
C-S: C[S](=O)=O + Oc1c[c]ncc1 | 3.341
C-S: [CH3] + O=[S](=O)c1cc(O)ccn1 | 3.183

### CC(=O)CN=CC(C)C

C-H: [CH2]C(C)C=NCC(C)=O + [H] | 4.437
C-H: CC(=O)CN=[C]C(C)C + [H] | 4.231
C-H: [CH2]C(=O)CN=CC(C)C + [H] | 4.154
C-C: [CH]=NCC(C)=O + C[CH]C | 3.889
C-C: [CH3] + CC(C)C=NC[C]=O | 3.712
C-H: C[C](C)C=NCC(C)=O + [H] | 3.631
C-H: CC(=O)[CH]N=CC(C)C + [H] | 3.537
C-C: C[CH]C=NCC(C)=O + [CH3] | 3.308
C-C: C[C]=O + [CH2]N=CC(C)C | 3.111
C-N: [CH2]C(C)=O + CC(C)C=[N] | 2.972

### CCCC(=O)C=CCO

C-H: CCCC(=O)[C]=CCO + [H] | 4.722
C-H: CCCC(=O)C=[C]CO + [H] | 4.600
O-H: CCCC(=O)C=CC[O] + [H] | 4.567
C-H: [CH2]CCC(=O)C=CCO + [H] | 4.410
C-H: C[CH]CC(=O)C=CCO + [H] | 4.283
C-C: [CH]=CC(=O)CCC + [CH2]O | 4.235
C-C: CCC[C]=O + [CH]=CCO | 4.176
C-H: CC[CH]C(=O)C=CCO + [H] | 3.957
C-C: [CH3] + [CH2]CC(=O)C=CCO | 3.889
C-C: [CH2]CC + O=[C]C=CCO | 3.628
C-C: [CH2]C + [CH2]C(=O)C=CCO | 3.615
C-O: [CH2]C=CC(=O)CCC + [OH] | 3.309
C-H: CCCC(=O)C=C[CH]O + [H] | 2.922

### CC(C)CC(N)CC1CC1

C-H: CC(C)CC(N)CC1[CH]C1 + [H] | 4.710
C-H: CC(C)CC(N)C[C]1CC1 + [H] | 4.589
C-H: [CH2]C(C)CC(N)CC1CC1 + [H] | 4.408
C-H: CC(C)[CH]C(N)CC1CC1 + [H] | 4.373
N-H: CC(C)CC([NH])CC1CC1 + [H] | 4.372
C-C: [CH2]C(N)CC(C)C + [CH]1CC1 | 4.301
C-H: CC(C)CC(N)[CH]C1CC1 + [H] | 4.271
C-H: C[C](C)CC(N)CC1CC1 + [H] | 4.178
C-H: CC(C)C[C](N)CC1CC1 + [H] | 3.930
C-C: C[CH]C + [CH2]C(N)CC1CC1 | 3.820
C-C: [CH3] + C[CH]CC(N)CC1CC1 | 3.796
C-N: CC(C)C[CH]CC1CC1 + [NH2] | 3.736
C-C: [CH2]C(C)C + N[CH]CC1CC1 | 3.569
C-C: CC(C)C[CH]N + [CH2]C1CC1 | 3.465

### C=Cc1ccc2nc(C(C)=O)[nH]c2c1

C-C: [CH]=C + CC(=O)c1nc2cc[c]cc2[nH]1 | 5.048
C-H: C=Cc1c[c]c2nc(C(C)=O)[nH]c2c1 + [H] | 4.969
C-H: C=Cc1[c]c2[nH]c(C(C)=O)nc2cc1 + [H] | 4.936
C-H: C=Cc1[c]cc2nc(C(C)=O)[nH]c2c1 + [H] | 4.880
C-H: [CH]=Cc1ccc2nc(C(C)=O)[nH]c2c1 + [H] | 4.811
C-C: C=Cc1ccc2n[c][nH]c2c1 + C[C]=O | 4.566
N-H: C=Cc1ccc2c(c1)[N]C(C(C)=O)=N2 + [H] | 4.449
C-H: C=[C]c1ccc2nc(C(C)=O)[nH]c2c1 + [H] | 4.444
C-H: [CH2]C(=O)c1nc2ccc(C=C)cc2[nH]1 + [H] | 4.136
C-C: C=Cc1ccc2nc([C]=O)[nH]c2c1 + [CH3] | 3.949

### FC(F)(F)Oc1ccc2nnccc2c1

C-F: [F] + F[C](F)Oc1ccc2nnccc2c1 | 5.503
C-H: FC(F)(F)Oc1c[c]c2nnccc2c1 + [H] | 5.031
C-H: FC(F)(F)Oc1[c]cc2nnccc2c1 + [H] | 4.975
C-H: FC(F)(F)Oc1[c]c2ccnnc2cc1 + [H] | 4.967
C-H: FC(F)(F)Oc1ccc2nnc[c]c2c1 + [H] | 4.851
C-H: FC(F)(F)Oc1ccc2nn[c]cc2c1 + [H] | 4.806
C-O: [O]C(F)(F)F + [c]1ccc2nnccc2c1 | 4.783
C-O: F[C](F)F + [O]c1ccc2nnccc2c1 | 3.515

### CS(=O)(=O)CC(=O)OC[N+](=O)[O-]

C-H: [CH2]S(=O)(=O)CC(=O)OC[N+](=O)[O-] + [H] | 4.549
C-H: CS(=O)(=O)[CH]C(=O)OC[N+](=O)[O-] + [H] | 4.374
C-O: CS(=O)(=O)C[C]=O + [O]C[N+](=O)[O-] | 4.322
C-H: CS(=O)(=O)CC(=O)O[CH][N+](=O)[O-] + [H] | 4.290
C-C: [CH2]S(C)(=O)=O + O=[C]OC[N+](=O)[O-] | 4.179
C-O: CS(=O)(=O)CC([O])=O + [CH2][N+](=O)[O-] | 3.875
C-S: [CH3] + O=C(C[S](=O)=O)OC[N+](=O)[O-] | 3.225
C-S: C[S](=O)=O + [CH2]C(=O)OC[N+](=O)[O-] | 2.795
C-N: [CH2]OC(=O)CS(C)(=O)=O + O=[N+][O-] | 2.528

### C#CCNC(=O)C(S)CN

C-H: [C]#CCNC(=O)C(S)CN + [H] | 5.791
C-C: [C]#C + [CH2]NC(=O)C(S)CN | 5.015
N-H: C#CC[N]C(=O)C(S)CN + [H] | 4.728
N-H: C#CCNC(=O)C(S)C[NH] + [H] | 4.382
C-N: C#CC[NH] + NCC(S)[C]=O | 4.320
C-H: C#CCNC(=O)C(S)[CH]N + [H] | 4.006
S-H: C#CCNC(=O)C([S])CN + [H] | 3.844
C-N: C#CCNC(=O)C([CH2])S + [NH2] | 3.833
C-H: C#CCNC(=O)[C](S)CN + [H] | 3.821
C-N: C#C[CH2] + [NH]C(=O)C(S)CN | 3.624
C-C: C#CCN[C]=O + NC[CH]S | 3.611
C-H: C#C[CH]NC(=O)C(S)CN + [H] | 3.555
C-C: C#CCNC(=O)[CH]S + [CH2]N | 3.276
C-S: C#CCNC(=O)[CH]CN + [SH] | 3.102